Conformers of Cc1cc2ccc(S)cc2o1 (calculated, isolated molecules, atoms numbered as in the SMILES, hydrogens last, ±0.4 kJ/mol):

conformer: shape, ΔE (kJ/mol)
1: C6-C7-S8-H18 -178°, 0.00
2: C6-C7-S8-H18 -43°, 0.23